Conformers, calculated (gas phase, atoms numbered as in the SMILES, hydrogens last, ±0.1 kcal/mol)

**N[C@@H](Br)C(=O)NCc1ccccc1**

{"conformer": "1", "shape": "H14-N1-C2-Br3 53°; N1-C2-C4-O5 -24°; C2-C4-N6-C7 170°; C4-N6-C7-C8 -96°; N6-C7-C8-C9 -114°", "delta_e_kcal_per_mol": 0.00}
{"conformer": "2", "shape": "H14-N1-C2-Br3 -77°; N1-C2-C4-O5 -26°; C2-C4-N6-C7 176°; C4-N6-C7-C8 97°; N6-C7-C8-C9 109°", "delta_e_kcal_per_mol": 0.78}
{"conformer": "3", "shape": "H14-N1-C2-Br3 53°; N1-C2-C4-O5 -23°; C2-C4-N6-C7 172°; C4-N6-C7-C8 169°; N6-C7-C8-C9 100°", "delta_e_kcal_per_mol": 0.83}
{"conformer": "4", "shape": "H14-N1-C2-Br3 69°; N1-C2-C4-O5 -172°; C2-C4-N6-C7 173°; C4-N6-C7-C8 -90°; N6-C7-C8-C9 75°", "delta_e_kcal_per_mol": 2.78}
{"conformer": "5", "shape": "H14-N1-C2-Br3 69°; N1-C2-C4-O5 -164°; C2-C4-N6-C7 179°; C4-N6-C7-C8 96°; N6-C7-C8-C9 113°", "delta_e_kcal_per_mol": 2.89}

**N[C@@H](C(=O)NCB(O)O)[C@@H]1CO1**

{"conformer": "1", "shape": "H13-N1-C2-C3 75°; N1-C2-C3-O4 8°; C2-C3-N5-C6 -179°; C3-N5-C6-B7 65°; N5-C6-B7-O8 131°; hydrogen bond N5-H···O12 2.19 Å; hydrogen bond O9-H···O4 1.82 Å", "delta_e_kcal_per_mol": 0.00}
{"conformer": "2", "shape": "H13-N1-C2-C3 -164°; N1-C2-C3-O4 43°; C2-C3-N5-C6 -169°; C3-N5-C6-B7 73°; N5-C6-B7-O8 6°; hydrogen bond O8-H···O12 1.92 Å", "delta_e_kcal_per_mol": 1.45}
{"conformer": "3", "shape": "H13-N1-C2-C3 60°; N1-C2-C3-O4 22°; C2-C3-N5-C6 -170°; C3-N5-C6-B7 -65°; N5-C6-B7-O8 47°; hydrogen bond O8-H···O4 1.79 Å", "delta_e_kcal_per_mol": 2.67}

**N[C@@H](C(=O)NCB(O)O)c1ccc(F)cc1**

{"conformer": "1", "shape": "H17-N1-C2-C3 75°; N1-C2-C3-O4 -160°; C2-C3-N5-C6 170°; C3-N5-C6-B7 63°; N5-C6-B7-O8 136°; hydrogen bond O9-H···O4 1.77 Å", "delta_e_kcal_per_mol": 0.00}
{"conformer": "2", "shape": "H17-N1-C2-C3 160°; N1-C2-C3-O4 -38°; C2-C3-N5-C6 172°; C3-N5-C6-B7 65°; N5-C6-B7-O8 134°; hydrogen bond O9-H···O4 1.81 Å", "delta_e_kcal_per_mol": 1.12}
{"conformer": "3", "shape": "H17-N1-C2-C3 150°; N1-C2-C3-O4 176°; C2-C3-N5-C6 -173°; C3-N5-C6-B7 -64°; N5-C6-B7-O8 46°; hydrogen bond N5-H···N1 2.10 Å; hydrogen bond O8-H···O4 1.77 Å", "delta_e_kcal_per_mol": 1.18}
{"conformer": "4", "shape": "H17-N1-C2-C3 -155°; N1-C2-C3-O4 38°; C2-C3-N5-C6 -177°; C3-N5-C6-B7 37°; N5-C6-B7-O8 -135°", "delta_e_kcal_per_mol": 8.27}

**N[C@@H](C(=O)NCBr)C1CCC1**

{"conformer": "1", "shape": "H12-N1-C2-C3 80°; N1-C2-C3-O4 -161°; C2-C3-N5-C6 167°; C3-N5-C6-Br7 -87°; N1-C2-C8-C9 175°", "delta_e_kcal_per_mol": 0.00}
{"conformer": "2", "shape": "H12-N1-C2-C3 157°; N1-C2-C3-O4 163°; C2-C3-N5-C6 173°; C3-N5-C6-Br7 -89°; N1-C2-C8-C9 52°; hydrogen bond N5-H···N1 2.12 Å", "delta_e_kcal_per_mol": 0.87}
{"conformer": "3", "shape": "H12-N1-C2-C3 -84°; N1-C2-C3-O4 166°; C2-C3-N5-C6 -170°; C3-N5-C6-Br7 88°; N1-C2-C8-C9 166°", "delta_e_kcal_per_mol": 1.04}
{"conformer": "4", "shape": "H12-N1-C2-C3 -160°; N1-C2-C3-O4 -159°; C2-C3-N5-C6 -173°; C3-N5-C6-Br7 90°; N1-C2-C8-C9 -174°; hydrogen bond N5-H···N1 2.14 Å", "delta_e_kcal_per_mol": 1.12}
{"conformer": "5", "shape": "H12-N1-C2-C3 -82°; N1-C2-C3-O4 159°; C2-C3-N5-C6 174°; C3-N5-C6-Br7 -88°; N1-C2-C8-C9 -77°; hydrogen bond N5-H···N1 2.10 Å", "delta_e_kcal_per_mol": 2.81}

**N[C@@H](C(=O)NCBr)c1ccc(F)cc1**

{"conformer": "1", "shape": "H15-N1-C2-C3 -169°; N1-C2-C3-O4 -155°; C2-C3-N5-C6 -175°; C3-N5-C6-Br7 90°; N1-C2-C8-C9 -24°", "delta_e_kcal_per_mol": 0.00}
{"conformer": "2", "shape": "H15-N1-C2-C3 76°; N1-C2-C3-O4 -161°; C2-C3-N5-C6 167°; C3-N5-C6-Br7 -91°; N1-C2-C8-C9 -32°", "delta_e_kcal_per_mol": 0.12}
{"conformer": "3", "shape": "H15-N1-C2-C3 78°; N1-C2-C3-O4 -163°; C2-C3-N5-C6 166°; C3-N5-C6-Br7 -89°; N1-C2-C8-C9 137°", "delta_e_kcal_per_mol": 0.20}
{"conformer": "4", "shape": "H15-N1-C2-C3 158°; N1-C2-C3-O4 164°; C2-C3-N5-C6 173°; C3-N5-C6-Br7 -88°; N1-C2-C8-C9 99°; hydrogen bond N5-H···N1 2.12 Å", "delta_e_kcal_per_mol": 1.25}
{"conformer": "5", "shape": "H15-N1-C2-C3 -78°; N1-C2-C3-O4 -3°; C2-C3-N5-C6 -171°; C3-N5-C6-Br7 85°; N1-C2-C8-C9 -85°", "delta_e_kcal_per_mol": 1.74}

**N[C@@H](C(=O)NCC(=O)O)C(F)(F)F**

{"conformer": "1", "shape": "H14-N1-C2-C3 -74°; N1-C2-C3-O4 163°; C2-C3-N5-C6 -178°; C3-N5-C6-C7 -177°; N5-C6-C7-O8 0°", "delta_e_kcal_per_mol": 0.00}
{"conformer": "2", "shape": "H14-N1-C2-C3 -177°; N1-C2-C3-O4 -148°; C2-C3-N5-C6 -166°; C3-N5-C6-C7 78°; N5-C6-C7-O8 4°", "delta_e_kcal_per_mol": 0.38}
{"conformer": "3", "shape": "H14-N1-C2-C3 162°; N1-C2-C3-O4 167°; C2-C3-N5-C6 179°; C3-N5-C6-C7 76°; N5-C6-C7-O8 121°; hydrogen bond O9-H···O4 1.79 Å", "delta_e_kcal_per_mol": 0.90}
{"conformer": "4", "shape": "H14-N1-C2-C3 -72°; N1-C2-C3-O4 153°; C2-C3-N5-C6 173°; C3-N5-C6-C7 -75°; N5-C6-C7-O8 171°", "delta_e_kcal_per_mol": 1.74}
{"conformer": "5", "shape": "H14-N1-C2-C3 134°; N1-C2-C3-O4 -8°; C2-C3-N5-C6 -174°; C3-N5-C6-C7 94°; N5-C6-C7-O8 5°; hydrogen bond N1-H···O4 2.08 Å", "delta_e_kcal_per_mol": 2.00}